Calculated bond dissociation enthalpies (isolated molecules, 298.15 K, some bonds left out, ±2 kJ/mol)

OCC(Br)Cc1ccccc1:

bond: radicals formed; bond dissociation enthalpy (kJ/mol)
- C-Br: OC[CH]Cc1ccccc1 + [Br]; 307.1
- C-C: OC[CH]Br + [CH2]c1ccccc1; 333.6
- C-H: OCC(Br)[CH]c1ccccc1 + [H]; 365.6
- C-C: [CH2]O + Br[CH]Cc1ccccc1; 370.3
- C-H: O[CH]C(Br)Cc1ccccc1 + [H]; 391.8
- C-O: [OH] + [CH2]C(Br)Cc1ccccc1; 394.1
- C-H: OC[C](Br)Cc1ccccc1 + [H]; 414.9
- C-C: [CH2]C(Br)CO + [c]1ccccc1; 424.2
- O-H: [O]CC(Br)Cc1ccccc1 + [H]; 447.5
- C-H: OCC(Br)Cc1c[c]ccc1 + [H]; 471.5
- C-H: OCC(Br)Cc1cc[c]cc1 + [H]; 472.6
- C-H: OCC(Br)Cc1[c]cccc1 + [H]; 474.4

OCC(Br)c1ccco1:

- C-Br: OC[CH]c1ccco1 + [Br]; 237.8
- C-C: [CH2]O + Br[CH]c1ccco1; 312.3
- C-H: OC[C](Br)c1ccco1 + [H]; 364.9
- C-O: [OH] + [CH2]C(Br)c1ccco1; 390.4
- O-H: [O]CC(Br)c1ccco1 + [H]; 447.1
- C-C: OC[CH]Br + [c]1ccco1; 467.4
- C-H: OCC(Br)c1cc[c]o1 + [H]; 502.7
- C-H: OCC(Br)c1c[c]co1 + [H]; 503.1
- C-H: OCC(Br)c1[c]cco1 + [H]; 503.5

OCCC(Br)CCc1ccccc1:

- C-Br: OCC[CH]CCc1ccccc1 + [Br]; 304.7
- C-C: [CH2]C(Br)CCO + [CH2]c1ccccc1; 320.0
- C-C: [CH2]O + [CH2]C(Br)CCc1ccccc1; 356.2
- C-H: OCCC(Br)C[CH]c1ccccc1 + [H]; 372.6
- C-C: [CH2]CO + Br[CH]CCc1ccccc1; 378.5
- C-C: OCC[CH]Br + [CH2]Cc1ccccc1; 382.2
- C-O: [OH] + [CH2]CC(Br)CCc1ccccc1; 396.7
- C-H: O[CH]CC(Br)CCc1ccccc1 + [H]; 400.5
- C-H: OCCC(Br)[CH]Cc1ccccc1 + [H]; 405.9
- C-H: OCC[C](Br)CCc1ccccc1 + [H]; 406.5
- C-H: OC[CH]C(Br)CCc1ccccc1 + [H]; 408.3
- C-C: [CH2]CC(Br)CCO + [c]1ccccc1; 435.4
- O-H: [O]CCC(Br)CCc1ccccc1 + [H]; 439.6
- C-H: OCCC(Br)CCc1c[c]ccc1 + [H]; 470.7
- C-H: OCCC(Br)CCc1cc[c]cc1 + [H]; 472.2
- C-H: OCCC(Br)CCc1[c]cccc1 + [H]; 473.2

OCCC(Br)CF:

- C-Br: OCC[CH]CF + [Br]; 292.3
- C-C: [CH2]O + [CH2]C(Br)CF; 358.6
- C-C: [CH2]CO + FC[CH]Br; 381.5
- C-C: OCC[CH]Br + [CH2]F; 382.0
- C-O: [OH] + [CH2]CC(Br)CF; 396.8
- C-H: O[CH]CC(Br)CF + [H]; 399.0
- C-H: OCC[C](Br)CF + [H]; 403.7
- C-H: OCCC(Br)[CH]F + [H]; 410.2
- C-H: OC[CH]C(Br)CF + [H]; 412.8
- O-H: [O]CCC(Br)CF + [H]; 440.7
- C-F: [CH2]C(Br)CCO + [F]; 460.2

C#CC(C#N)CCN:

- C-C: C#C[CH]C#N + [CH2]CN; 314.1
- C-H: C#C[C](C#N)CCN + [H]; 347.0
- C-C: C#CC([CH2])C#N + [CH2]N; 363.6
- C-N: C#CC(C#N)C[CH2] + [NH2]; 365.1
- C-H: C#CC(C#N)C[CH]N + [H]; 390.2
- N-H: C#CC(C#N)CC[NH] + [H]; 418.0
- C-H: C#CC(C#N)[CH]CN + [H]; 426.8
- C-C: C#C[CH]CCN + [C]#N; 444.0
- C-C: [C]#C + N#C[CH]CCN; 478.4
- C-H: [C]#CC(C#N)CCN + [H]; 560.2

C#CC(C#N)Cc1ccc(Cl)cc1:

- C-C: C#C[CH]C#N + [CH2]c1ccc(Cl)cc1; 253.7
- C-H: C#C[C](C#N)Cc1ccc(Cl)cc1 + [H]; 344.2
- C-H: C#CC(C#N)[CH]c1ccc(Cl)cc1 + [H]; 379.5
- C-Cl: C#CC(C#N)Cc1cc[c]cc1 + [Cl]; 405.7
- C-C: C#C[CH]Cc1ccc(Cl)cc1 + [C]#N; 438.1
- C-C: C#CC([CH2])C#N + Clc1cc[c]cc1; 444.5
- C-H: C#CC(C#N)Cc1[c]cc(Cl)cc1 + [H]; 472.7
- C-C: [C]#C + N#C[CH]Cc1ccc(Cl)cc1; 473.7
- C-H: C#CC(C#N)Cc1c[c]c(Cl)cc1 + [H]; 479.6
- C-H: [C]#CC(C#N)Cc1ccc(Cl)cc1 + [H]; 560.9

C#CC(C)C#N:

- C-C: C#C[CH]C#N + [CH3]; 307.1
- C-H: C#C[C](C)C#N + [H]; 341.7
- C-C: C#C[CH]C + [C]#N; 435.7
- C-H: C#CC([CH2])C#N + [H]; 437.1
- C-C: [C]#C + C[CH]C#N; 468.5
- C-H: [C]#CC(C)C#N + [H]; 560.8

C#CCC(C#N)C(=O)OC:

- C-C: C#C[CH2] + COC(=O)[CH]C#N; 282.1
- C-C: C#CC[CH]C#N + CO[C]=O; 344.6
- C-H: C#CC[C](C#N)C(=O)OC + [H]; 368.3
- C-O: C#CCC(C#N)C([O])=O + [CH3]; 379.8
- C-H: C#C[CH]C(C#N)C(=O)OC + [H]; 381.4
- C-H: C#CCC(C#N)C(=O)O[CH2] + [H]; 421.4
- C-O: C#CCC([C]=O)C#N + C[O]; 426.4
- C-C: C#CC[CH]C(=O)OC + [C]#N; 459.4
- C-C: [C]#C + [CH2]C(C#N)C(=O)OC; 524.9
- C-H: [C]#CCC(C#N)C(=O)OC + [H]; 559.5